## Computed proton affinities (isolated molecules, 298.15 K, from a machine-learned potential, ±0.02 eV)

### Clc1cccc(-c2ccccc2)n1

ion formed,atom,proton affinity (eV)
Clc1cccc(-c2ccccc2)[nH+]1,N,9.634

### Clc1cccc(Br)n1

ion formed,atom,proton affinity (eV)
Clc1cccc(Br)[nH+]1,N,9.142